Isomers of C12H11N7O4S, computed (isolated molecules, 298.15 K, ±0.015 eV)

isomer: relative enthalpy (eV)
- O=S(=O)(Nc1n[nH]c2ccccc12)[C@H](/C=N\O)Oc1nccnn1: 0.000
- O=S(=O)(Nc1n[nH]c2ccccc12)[C@H](/C=N/O)Oc1nccnn1: 0.036